**Heats of reaction, computed (isolated molecules, 298.15 K, ±1.5 to 4 kJ/mol)**

reaction,reaction enthalpy (kJ/mol),ΔG (kJ/mol)
CP(C)C=CC(O)c1cccs1 + ClCl → CP(C=CC(O)c1cccs1)CCl + Cl,-109.4,-106.7
CP(C)C=CC(O)c1cccs1 + Br → CP(C)CC(Br)C(O)c1cccs1,-71.0,-22.1
NC=O + O → N + O=CO,7.0,9.3
NC=O + OO → NC(=O)O + O,-351.3,-344.9
CN(C)C(F)Cc1cccs1 + ClCl → CN(C)C(F)(Cl)Cc1cccs1 + Cl,-133.6,-128.8
CN(C)C(F)Cc1cccs1 + ClCl → CN(C)C(F)Cc1ccc(Cl)s1 + Cl,-107.2,-105.0
CCCC=CCCC + C=CC=C → CCCC1CC=CCC1CCC,-155.3,-92.4
CCCC=CCCC + C → C=CCCC + CCCC,20.9,12.0
CC(C)CCCCl + ClCl → CC(C)(Cl)CCCCl + Cl,-142.8,-139.2
CC(C)CCCCl + O → CC(C)CCCO + Cl,28.2,28.3
NCc1ccc(C=O)o1 + OO → NCc1ccc(C(=O)O)o1 + O,-360.2,-354.3
NCc1ccc(C=O)o1 + [H][H] → NCc1ccc(CO)o1,-62.3,-27.6
CCc1ccc2ccc(-c3ccccc3)nc2c1 + C → CC + Cc1ccc2ccc(-c3ccccc3)nc2c1,10.5,5.5
CCc1ccc2ccc(-c3ccccc3)nc2c1 + ClCl → ClCCc1ccc2ccc(-c3ccccc3)nc2c1 + Cl,-119.7,-117.2
O=S(=O)(CC1CC1)NCF + ClCl → O=S(=O)(CC1CC1)NC(F)Cl + Cl,-116.1,-113.6
O=S(=O)(CC1CC1)NCF + C → CC1CC1 + CS(=O)(=O)NCF,19.2,8.5